Computed bonds broken and formed (isolated molecules, 298.15 K, bond dissociation enthalpies in kJ/mol, ±1.9 kJ/mol)

NCC=NCN + BrBr (bromine) -> NBr + NCC=NCBr: ΔH 49.5 kJ/mol
  broken: N-C in NCC=NCN 319.9, Br-Br in BrBr (bromine) 192.5
  formed: N-Br in NBr 217.8, C-Br in NCC=NCBr 245.1